Conformers of CN(CC(C)(C)C)C(=O)CC(N)=O, computed (gas phase, atoms numbered as in the SMILES, hydrogens last, machine-learned potential, ±0.4 kJ/mol)

conformer	shape	relative energy (kJ/mol)
1	C1-N2-C3-C4 86°; N2-C3-C4-C5 178°; C1-N2-C8-O9 -3°; N2-C8-C10-C11 122°; C8-C10-C11-N12 40°; hydrogen bond N12-H···O9 2.00 Å	0.00
2	C1-N2-C3-C4 90°; N2-C3-C4-C5 -61°; C1-N2-C8-O9 178°; N2-C8-C10-C11 -93°; C8-C10-C11-N12 -58°; hydrogen bond N12-H···O9 2.27 Å	0.12
3	C1-N2-C3-C4 88°; N2-C3-C4-C5 -63°; C1-N2-C8-O9 174°; N2-C8-C10-C11 -161°; C8-C10-C11-N12 -25°; hydrogen bond N12-H···O9 1.88 Å	2.36
4	C1-N2-C3-C4 94°; N2-C3-C4-C5 -60°; C1-N2-C8-O9 173°; N2-C8-C10-C11 172°; C8-C10-C11-N12 16°; hydrogen bond N12-H···O9 1.87 Å	2.79